**Bond lengths and angles (computed, gas phase, atoms numbered as in the SMILES, hydrogens last)**

NC(=O)c1cc(C(=O)O/C=N\O)ncn1

bond: length (Å)
N1-C2: 1.346
C2=O3: 1.216
C2-C4: 1.509
C4:C5: 1.389
C5:C6: 1.387
C6-C7: 1.502
C7=O8: 1.193
C7-O9: 1.365
O9-C10: 1.367
C10=N11: 1.268
N11-O12: 1.393
C6:N13: 1.335
N13:C14: 1.327
C14:N15: 1.336
N15:C4: 1.332
N1-H16: 1.002
N1-H17: 1.004
C5-H18: 1.078
C10-H19: 1.077
O12-H20: 0.960
C14-H21: 1.081

angle: value (degrees)
N1-C2-O3: 125.3
N1-C2-C4: 114.0
O3-C2-C4: 120.7
C2-C4-C5: 119.3
C2-C4-N15: 118.2
C5-C4-N15: 122.5
C4-C5-C6: 115.8
C5-C6-C7: 122.0
C5-C6-N13: 122.8
C7-C6-N13: 115.2
C6-C7-O8: 125.6
C6-C7-O9: 109.7
O8-C7-O9: 124.7
C7-O9-C10: 116.6

NC(=O)c1cc([C@@H](CS)[C@H]2CNCO2)c(C(=O)O)cc1S

bond: length (Å)
N1-C2: 1.358
C2=O3: 1.222
C2-C4: 1.497
C4:C5: 1.396
C5:C6: 1.392
C6-C7: 1.512
C7-C8: 1.536
C8-S9: 1.817
C7-C10: 1.524
C10-C11: 1.551
C11-N12: 1.465
N12-C13: 1.437
C13-O14: 1.430
C6:C15: 1.405
C15-C16: 1.492
C16=O17: 1.203
C16-O18: 1.351
C15:C19: 1.391
C19:C20: 1.395
C20-S21: 1.756
C20:C4: 1.403
O14-C10: 1.429
N1-H22: 1.003
N1-H23: 1.004
C5-H24: 1.078
C7-H25: 1.091
C8-H26: 1.086
C8-H27: 1.088
S9-H28: 1.338
C10-H29: 1.092
C11-H30: 1.089
C11-H31: 1.088
N12-H32: 1.013
C13-H33: 1.086
C13-H34: 1.094
O18-H35: 0.966
C19-H36: 1.082
S21-H37: 1.341

angle: value (degrees)
N1-C2-O3: 121.6
N1-C2-C4: 114.8
O3-C2-C4: 123.5
C2-C4-C5: 118.1
C2-C4-C20: 122.7
C5-C4-C20: 119.2
C4-C5-C6: 123.6
C5-C6-C7: 119.7
C5-C6-C15: 116.4
C7-C6-C15: 123.9
C6-C7-C8: 112.2
C6-C7-C10: 112.2
C8-C7-C10: 112.0
C7-C8-S9: 116.1

NC(=O)c1cc(CCO)ccn1

bond: length (Å)
N1-C2: 1.347
C2=O3: 1.218
C2-C4: 1.506
C4:C5: 1.387
C5:C6: 1.393
C6-C7: 1.500
C7-C8: 1.527
C8-O9: 1.415
C6:C10: 1.393
C10:C11: 1.391
C11:N12: 1.333
N12:C4: 1.338
N1-H13: 1.004
N1-H14: 1.002
C5-H15: 1.081
C7-H16: 1.090
C7-H17: 1.091
C8-H18: 1.094
C8-H19: 1.088
O9-H20: 0.960
C10-H21: 1.081
C11-H22: 1.082

angle: value (degrees)
N1-C2-O3: 124.5
N1-C2-C4: 114.0
O3-C2-C4: 121.5
C2-C4-C5: 118.8
C2-C4-N12: 117.4
C5-C4-N12: 123.8
C4-C5-C6: 119.2
C5-C6-C7: 121.1
C5-C6-C10: 117.2
C7-C6-C10: 121.7
C6-C7-C8: 111.3
C7-C8-O9: 112.4
C6-C10-C11: 119.5
C10-C11-N12: 123.4

NC(=O)c1cc(F)cc(CC(=O)c2ncn[nH]2)c1S

bond: length (Å)
N1-C2: 1.359
C2=O3: 1.221
C2-C4: 1.498
C4:C5: 1.397
C5:C6: 1.377
C6-F7: 1.342
C6:C8: 1.380
C8:C9: 1.390
C9-C10: 1.498
C10-C11: 1.512
C11=O12: 1.212
C11-C13: 1.478
C13:N14: 1.323
N14:C15: 1.356
C15:N16: 1.327
N16:N17: 1.341
C9:C18: 1.406
C18-S19: 1.764
C18:C4: 1.405
N17:C13: 1.342
N1-H20: 1.004
N1-H21: 1.002
C5-H22: 1.080
C8-H23: 1.081
C10-H24: 1.091
C10-H25: 1.092
C15-H26: 1.075
N17-H27: 1.005
S19-H28: 1.341

angle: value (degrees)
N1-C2-O3: 121.6
N1-C2-C4: 114.9
O3-C2-C4: 123.5
C2-C4-C5: 117.6
C2-C4-C18: 122.3
C5-C4-C18: 120.1
C4-C5-C6: 119.4
C5-C6-F7: 119.1
C5-C6-C8: 121.7
F7-C6-C8: 119.2
C6-C8-C9: 119.6
C8-C9-C10: 119.2
C8-C9-C18: 120.2
C10-C9-C18: 120.6

NC(=O)c1cc(N)cc(Cl)c1

bond: length (Å)
N1-C2: 1.364
C2=O3: 1.216
C2-C4: 1.498
C4:C5: 1.388
C5:C6: 1.395
C6-N7: 1.390
C6:C8: 1.398
C8:C9: 1.385
C9-Cl10: 1.732
C9:C11: 1.387
C11:C4: 1.395
N1-H12: 1.002
N1-H13: 1.004
C5-H14: 1.081
N7-H15: 1.006
N7-H16: 1.006
C8-H17: 1.081
C11-H18: 1.079

angle: value (degrees)
N1-C2-O3: 122.2
N1-C2-C4: 115.9
O3-C2-C4: 121.9
C2-C4-C5: 117.0
C2-C4-C11: 122.3
C5-C4-C11: 120.8
C4-C5-C6: 120.5
C5-C6-N7: 120.6
C5-C6-C8: 119.2
N7-C6-C8: 120.2
C6-C8-C9: 119.4
C8-C9-Cl10: 118.8
C8-C9-C11: 122.1
Cl10-C9-C11: 119.1

NC(=O)c1cc(NC(=O)c2nnns2)n[nH]1

bond: length (Å)
N1-C2: 1.351
C2=O3: 1.219
C2-C4: 1.478
C4:C5: 1.384
C5:C6: 1.406
C6-N7: 1.392
N7-C8: 1.350
C8=O9: 1.218
C8-C10: 1.491
C10:N11: 1.308
N11:N12: 1.354
N12:N13: 1.282
N13:S14: 1.673
C6:N15: 1.331
N15:N16: 1.336
N16:C4: 1.346
S14:C10: 1.689
N1-H17: 1.001
N1-H18: 1.003
C5-H19: 1.073
N7-H20: 1.010
N16-H21: 1.006

angle: value (degrees)
N1-C2-O3: 123.8
N1-C2-C4: 115.9
O3-C2-C4: 120.3
C2-C4-C5: 135.0
C2-C4-N16: 118.1
C5-C4-N16: 106.9
C4-C5-C6: 103.2
C5-C6-N7: 129.5
C5-C6-N15: 112.7
N7-C6-N15: 117.8
C6-N7-C8: 124.5
N7-C8-O9: 126.3
N7-C8-C10: 113.2
O9-C8-C10: 120.5